**Geometry and vibrations (computed, isolated molecules, Å, at the energy minimum)**

O=C(O)c1cncc(Br)c1, C6H4BrNO2

Harmonic vibrations (cm^-1): 53, 133, 140, 185, 270, 302, 396, 426, 459, 512, 605, 634, 685, 706, 781, 845, 926, 965, 987, 1039, 1113, 1128, 1176, 1229, 1254, 1328, 1394, 1449, 1475, 1602, 1630, 1804, 3192, 3212, 3219, 3778
Zero-point energy: 2.544 eV
Entropy at 298.15 K (vibrations below 60 cm^-1 counted as 60): 394.1 J/(mol K)
Rotational constants (GHz): 2.163, 0.472, 0.387

14
O=C(O)c1cncc(Br)c1 C6H4BrNO2
O 1.3408 -0.9829 2.2444
N -0.7353 1.3429 -1.3692
Br -1.6714 -2.5950 -2.0583
H 2.0210 1.0976 2.8514
C 0.2754 0.0866 0.4054
H -0.0038 -2.0433 0.3797
C -0.0082 1.2813 -0.2515
C -0.2145 -1.1074 -0.1162
C -0.9657 -1.0368 -1.2736
C -1.2042 0.2003 -1.8680
O 1.5099 1.2433 2.0457
H -1.7921 0.2643 -2.7736
C 1.0847 0.0305 1.6476
H 0.3633 2.2185 0.1361

CN(Cc1ccco1)C(=O)CS(C)(=O)=O, C9H13NO4S

Harmonic vibrations (cm^-1): 35, 38, 44, 52, 82, 102, 114, 163, 179, 215, 229, 268, 288, 326, 356, 395, 437, 461, 466, 502, 595, 609, 633, 688, 727, 749, 761, 794, 830, 831, 883, 899, 924, 926, 964, 981, 992, 1013, 1032, 1097, 1105, 1157, 1161, 1184, 1188, 1241, 1250, 1267, 1292, 1310, 1360, 1371, 1387, 1422, 1439, 1449, 1456, 1463, 1484, 1506, 1511, 1535, 1551, 1646, 1709, 3035, 3066, 3077, 3097, 3100, 3146, 3163, 3173, 3178, 3185, 3257, 3268, 3294
Zero-point energy: 6.023 eV
Entropy at 298.15 K (vibrations below 60 cm^-1 counted as 60): 527.0 J/(mol K)
Rotational constants (GHz): 0.989, 0.325, 0.285

28
CN(Cc1ccco1)C(=O)CS(C)(=O)=O C9H13NO4S
O 0.6637 2.2165 -1.1839
H 1.7996 -4.9547 -0.2860
C 0.2969 1.2650 -0.5058
H 0.1845 -0.9570 -2.7640
H 1.3077 1.9679 1.2186
C 0.4374 1.3534 1.0035
H -1.8663 4.2420 1.4903
O -2.1443 1.4458 1.3417
N -0.2251 0.1361 -1.0376
C -0.7686 -0.9770 -0.2706
C 2.0234 -3.0119 0.6555
C -0.9844 3.7601 1.0746
S -0.9640 2.1429 1.7724
H 0.5369 0.4001 1.5175
H -1.6472 -1.3447 -0.8005
H -1.0458 3.6851 -0.0068
O -0.6723 2.2506 3.1706
H 2.9261 -2.9889 1.2366
H -0.0821 4.2826 1.3779
C -0.2694 -0.0073 -2.4808
H -0.4999 -3.8125 -1.2663
H 0.2789 0.8129 -2.9293
H -1.1229 -0.6224 0.6928
C 1.4323 -3.9601 -0.1081
O 1.2822 -1.8699 0.6622
H -1.3021 0.0118 -2.8314
C 0.1909 -2.1027 -0.1230
C 0.2338 -3.3636 -0.6201

COC(=O)c1cccc(CCCN)c1, C11H15NO2

Harmonic vibrations (cm^-1): 24, 39, 53, 104, 115, 126, 159, 183, 206, 233, 257, 306, 350, 355, 380, 436, 473, 494, 523, 601, 679, 709, 763, 775, 809, 831, 846, 874, 905, 938, 954, 968, 1005, 1018, 1028, 1031, 1057, 1104, 1117, 1138, 1155, 1186, 1186, 1211, 1218, 1236, 1311, 1313, 1322, 1333, 1346, 1377, 1390, 1433, 1472, 1483, 1487, 1495, 1496, 1508, 1520, 1523, 1634, 1657, 1659, 1777, 2995, 3024, 3053, 3065, 3066, 3079, 3111, 3147, 3178, 3178, 3188, 3196, 3223, 3498, 3584
Zero-point energy: 6.713 eV
Entropy at 298.15 K (vibrations below 60 cm^-1 counted as 60): 496.3 J/(mol K)
Rotational constants (GHz): 1.582, 0.319, 0.288

29
COC(=O)c1cccc(CCCN)c1 C11H15NO2
C -1.7362 0.9863 1.0691
H -1.5153 -0.8827 2.1094
H 0.5496 -2.0705 2.2792
O 1.9282 2.4120 -1.6592
C 0.7140 4.6045 -2.3672
C -1.1458 1.9028 0.2091
O 0.0893 3.6810 -1.4716
H 1.8195 0.3437 -0.2768
N -1.2056 -3.7279 1.1805
C 0.8283 2.5935 -1.1965
C -1.0511 -0.1642 1.4463
C 0.2371 -0.4193 0.9730
C 0.1394 1.6565 -0.2721
H -1.6682 2.7987 -0.0887
H -0.5640 -3.9016 -0.8606
H 1.4371 -3.6314 0.5737
H 0.0143 5.4253 -2.4723
H 1.3036 -2.3909 -0.6599
H 0.8991 4.1317 -3.3281
C -0.5740 -3.1918 -0.0265
H -0.7482 -4.5883 1.4554
C 0.9613 -1.6820 1.3492
H 1.6575 4.9523 -1.9552
H -2.7326 1.1680 1.4467
H -2.1713 -3.9640 0.9966
H -1.1564 -2.3273 -0.3480
H 2.0153 -1.4583 1.5200
C 0.8540 -2.7590 0.2649
C 0.8211 0.5030 0.1092

FC(F)(F)c1cc(Oc2ccccc2)no1, C10H6F3NO2

Harmonic vibrations (cm^-1): 17, 26, 38, 74, 119, 144, 233, 268, 280, 373, 399, 417, 426, 445, 495, 548, 583, 621, 627, 680, 698, 718, 726, 761, 795, 824, 840, 848, 924, 954, 979, 982, 1004, 1021, 1042, 1044, 1096, 1104, 1173, 1183, 1211, 1217, 1228, 1270, 1320, 1348, 1357, 1485, 1493, 1530, 1547, 1644, 1650, 1683, 3190, 3199, 3208, 3216, 3220, 3299
Zero-point energy: 4.020 eV
Entropy at 298.15 K (vibrations below 60 cm^-1 counted as 60): 475.8 J/(mol K)
Rotational constants (GHz): 1.927, 0.212, 0.205

22
FC(F)(F)c1cc(Oc2ccccc2)no1 C10H6F3NO2
C -3.4405 2.1384 2.0305
H -3.1345 -0.5424 0.6461
C -0.9989 0.0843 0.2803
C 2.4286 -1.2880 -2.4838
C -2.3424 0.1750 0.7428
C 3.4447 -1.2350 -1.5375
H 3.9198 -1.0285 0.5464
H 4.4762 -1.3265 -1.8448
C -2.3557 1.3894 1.3267
N -0.2873 1.1446 0.5658
O -1.1652 1.9936 1.2459
F -3.0988 2.4247 3.2850
C 0.8129 -1.0025 -0.7469
H 1.5538 -0.8179 1.2559
C 1.8089 -0.9526 0.2157
H 2.6656 -1.4186 -3.5296
C 1.0997 -1.1695 -2.0900
H 0.2904 -1.2100 -2.8041
F -4.5487 1.3996 2.0589
O -0.5384 -0.9772 -0.3895
F -3.7224 3.2864 1.4179
C 3.1320 -1.0673 -0.1918

C=C[C@@](O)(CS(C)(=O)=O)OC, C6H12O4S

Harmonic vibrations (cm^-1): 53, 78, 89, 119, 153, 193, 204, 225, 272, 284, 296, 317, 356, 394, 452, 473, 520, 562, 610, 653, 697, 730, 782, 801, 877, 973, 983, 984, 1014, 1021, 1040, 1081, 1124, 1156, 1187, 1214, 1221, 1273, 1289, 1321, 1351, 1363, 1418, 1434, 1454, 1470, 1474, 1484, 1497, 1524, 1695, 3039, 3067, 3080, 3116, 3145, 3152, 3158, 3169, 3172, 3200, 3259, 3656
Zero-point energy: 5.049 eV
Entropy at 298.15 K (vibrations below 60 cm^-1 counted as 60): 459.3 J/(mol K)
Rotational constants (GHz): 1.700, 0.672, 0.594

23
C=C[C@@](O)(CS(C)(=O)=O)OC C6H12O4S
H -2.1059 1.6775 1.0303
S 1.8375 -0.6278 -1.2570
H 2.1870 0.7536 -3.0561
H -0.5027 2.4253 1.1768
O 2.6097 0.1738 -0.3376
C 1.2796 0.4240 -2.5548
C -1.2206 1.9980 0.4798
C -1.4567 -0.8120 1.2133
O 0.6348 0.2122 1.5718
C 0.3795 -1.1830 -0.3941
O 2.4373 -1.7843 -1.8517
H 1.4863 0.4006 1.1472
H 0.7297 -2.0513 0.1631
H -2.4261 -1.6006 2.8992
H 0.7341 1.2549 -2.1227
C -1.5364 -1.1362 2.5000
H -0.7133 -0.9388 3.1700
H -1.5037 2.7390 -0.2616
H 0.6608 -0.1541 -3.2348
C -0.2497 -0.1737 0.5741
H -0.3378 -1.5092 -1.1452
H -2.2778 -1.0041 0.5328
O -0.6458 0.9163 -0.2429

SN1CCO[C@@H](c2ccccc2)C1, C10H13NOS

Harmonic vibrations (cm^-1): 27, 76, 90, 132, 212, 255, 287, 333, 369, 401, 409, 418, 455, 500, 516, 576, 626, 639, 682, 712, 766, 840, 862, 881, 920, 930, 962, 991, 1002, 1007, 1016, 1018, 1049, 1069, 1077, 1102, 1138, 1154, 1173, 1176, 1197, 1232, 1260, 1290, 1304, 1330, 1342, 1354, 1377, 1380, 1401, 1411, 1465, 1477, 1486, 1503, 1534, 1634, 1656, 2552, 2970, 2992, 3035, 3041, 3109, 3119, 3123, 3165, 3182, 3193, 3205, 3216
Zero-point energy: 5.851 eV
Entropy at 298.15 K (vibrations below 60 cm^-1 counted as 60): 439.8 J/(mol K)
Rotational constants (GHz): 1.647, 0.393, 0.341

26
SN1CCO[C@@H](c2ccccc2)C1 C10H13NOS
C 0.2288 -1.9178 1.1451
C 0.1846 -2.4537 2.4260
H -0.5354 2.3072 -3.3678
H -1.7671 0.6360 -0.3441
C 0.2885 -0.5376 0.9560
H 0.2901 0.4245 4.2051
C 0.3077 0.3028 2.0658
C 0.2720 0.0119 -0.4416
N -1.2019 0.6134 -2.3443
H 0.5173 -0.6683 -3.4080
C 0.2690 -0.2349 3.3488
H 0.1404 -3.5253 2.5599
H 0.1764 -2.0256 4.5306
H -1.5572 -0.9823 -1.0434
O 0.7929 1.3329 -0.4385
H 0.9056 -0.6173 -1.0827
S -0.7948 -0.4137 -3.6211
H 0.2227 -2.5764 0.2852
H 1.4929 1.2681 -2.3803
C -1.1475 0.0247 -1.0059
H 0.3669 1.3708 1.9195
H -1.1818 2.5950 -1.7390
C 0.8300 1.8740 -1.7502
H 1.2570 2.8708 -1.6607
C -0.5624 1.9315 -2.3470
C 0.2052 -1.6110 3.5329